Enthalpies of isomers, computed (isolated molecules, 298.15 K)

**C10H11N3O (±1 kJ/mol)**

isomer: enthalpy above the lowest of these (kJ/mol)
- CO/C(CC#N)=N/Cc1ccncc1: 0
- CO/C(CC#N)=N\Cc1ccncc1: 15

**C10H13NO (±2 kJ/mol)**

- Cc1cccc(CCC(N)=O)c1: 0
- CC(=O)CCc1cccc(N)c1: 56
- Cc1cccc(C(=O)CCN)c1: 71
- CC(=O)c1ncccc1C(C)C: 78
- CC(=O)Cc1cccc(CN)c1: 83
- C[C@@H](CC=O)Cc1ccncc1: 108
- CN(C)Cc1cccc(C=O)c1: 141
- NC/C=C/c1cccc(CO)c1: 153
- CC[C@@H]1O[C@H]1c1ccc(N)cc1: 161
- OC[C@@H]1CC[C@H]1c1ccncc1: 177
- N[C@@H](C[C@@H]1CO1)c1ccccc1: 198
- c1cc(COCC2CC2)ccn1: 233

**C7H9F3O2S (±1 kJ/mol)**

- C=C[C@@H](OC/C=C/S)OC(F)(F)F: 0
- C=C[C@@H](OC/C=C\S)OC(F)(F)F: 3

**C12H14N4O3 (±3 kJ/mol)**

- COC(=O)CC(C)(C)c1nc(C(N)=O)ncc1C#N: 0
- COc1c(C)ccnc1NC(=O)Nc1cc[nH]c1O: 56
- CCO[C@@H](Oc1nnc[nH]1)c1cccc(/C=N/O)c1: 300
- CCc1c(CO)oc(/C=N/c2ccnnn2)c1CO: 347
- C=C([C@@H]1CC[C@H]1C(=O)Cc1nccnc1N)[N+](=O)[O-]: 414
- Cc1cc(N(C)c2cn[nH]c2)ccc1OC[N+](=O)[O-]: 450